## Electron affinities of radicals (computed, isolated molecules, 298.15 K, machine-learned potential, ±0.6 kcal/mol)

radical,anion,electron affinity (kcal/mol)
O=C1OCC(c2ccco2)[C]1c1ccco1,O=C1OCC(c2ccco2)[C-]1c1ccco1,47.4